Calculated conformers (isolated molecules, atoms numbered as in the SMILES, hydrogens last, ±0.1 kcal/mol)

COC/C=C/P(=O)(O)O:

conformer: shape | ΔE (kcal/mol)
1: C1-O2-C3-C4 179°; O2-C3-C4-C5 0°; C4-C5-P6-O7 0°; C5-P6-O8-H17 105°; C5-P6-O9-H18 -175° | 0.00
2: C1-O2-C3-C4 82°; O2-C3-C4-C5 8°; C4-C5-P6-O7 -1°; C5-P6-O8-H17 106°; C5-P6-O9-H18 -177° | 0.65
3: C1-O2-C3-C4 -69°; O2-C3-C4-C5 131°; C4-C5-P6-O7 1°; C5-P6-O8-H17 175°; C5-P6-O9-H18 -108° | 1.44
4: C1-O2-C3-C4 177°; O2-C3-C4-C5 133°; C4-C5-P6-O7 -1°; C5-P6-O8-H17 175°; C5-P6-O9-H18 -104° | 1.52

COC/C=C/S:

1: C1-O2-C3-C4 -70°; O2-C3-C4-C5 119°; C4-C5-S6-H14 0° | 0.00
2: C1-O2-C3-C4 180°; O2-C3-C4-C5 0°; C4-C5-S6-H14 0° | 0.29
3: C1-O2-C3-C4 -69°; O2-C3-C4-C5 120°; C4-C5-S6-H14 178° | 0.37
4: C1-O2-C3-C4 -180°; O2-C3-C4-C5 0°; C4-C5-S6-H14 -179° | 0.46
5: C1-O2-C3-C4 176°; O2-C3-C4-C5 122°; C4-C5-S6-H14 179° | 0.82

COC/C=C/S(C)(=O)=O:

1: C1-O2-C3-C4 -177°; O2-C3-C4-C5 4°; C4-C5-S6-C7 116° | 0.00
2: C1-O2-C3-C4 -83°; O2-C3-C4-C5 -8°; C4-C5-S6-C7 115° | 0.71
3: C1-O2-C3-C4 83°; O2-C3-C4-C5 9°; C4-C5-S6-C7 114° | 1.22
4: C1-O2-C3-C4 -175°; O2-C3-C4-C5 -129°; C4-C5-S6-C7 -110° | 1.69
5: C1-O2-C3-C4 69°; O2-C3-C4-C5 -128°; C4-C5-S6-C7 113° | 1.72

COC/C=C\S(C)(=O)=O:

1: C1-O2-C3-C4 180°; O2-C3-C4-C5 -170°; C4-C5-S6-C7 107° | 0.00
2: C1-O2-C3-C4 166°; O2-C3-C4-C5 -60°; C4-C5-S6-C7 89° | 0.60
3: C1-O2-C3-C4 75°; O2-C3-C4-C5 -155°; C4-C5-S6-C7 102° | 1.07
4: C1-O2-C3-C4 -174°; O2-C3-C4-C5 -111°; C4-C5-S6-C7 70° | 1.12

COCC/C=C/C(F)(F)F:

1: C1-O2-C3-C4 -178°; O2-C3-C4-C5 63°; C3-C4-C5-C6 122°; C5-C6-C7-F8 120° | 0.00
2: C1-O2-C3-C4 178°; O2-C3-C4-C5 -65°; C3-C4-C5-C6 119°; C5-C6-C7-F8 -123° | 0.46
3: C1-O2-C3-C4 179°; O2-C3-C4-C5 177°; C3-C4-C5-C6 118°; C5-C6-C7-F8 121° | 0.46
4: C1-O2-C3-C4 179°; O2-C3-C4-C5 69°; C3-C4-C5-C6 -7°; C5-C6-C7-F8 1° | 0.54
5: C1-O2-C3-C4 -180°; O2-C3-C4-C5 -180°; C3-C4-C5-C6 0°; C5-C6-C7-F8 121° | 0.77

COCC/C=C\C(F)(F)F:

1: C1-O2-C3-C4 179°; O2-C3-C4-C5 -61°; C3-C4-C5-C6 -114°; C5-C6-C7-F8 176° | 0.00
2: C1-O2-C3-C4 178°; O2-C3-C4-C5 -63°; C3-C4-C5-C6 -126°; C5-C6-C7-F8 64° | 0.06
3: C1-O2-C3-C4 178°; O2-C3-C4-C5 173°; C3-C4-C5-C6 106°; C5-C6-C7-F8 -54° | 0.78